Enthalpies of isomers of C8H16N4O3, calculated (gas phase, 298.15 K, from a machine-learned potential, ±3 kJ/mol)

isomer: ΔH relative to the lowest isomer listed (kJ/mol)
CN(C(=O)O)[C@H]1O[C@H]2CNC[C@H]2[C@@H]1NN: 0.0
O=C(N[C@H]1NCCO1)[C@]1(NO)CCNC1: 103.8